Conformers (computed, isolated molecules, atoms numbered as in the SMILES, hydrogens last, ±0.1 kcal/mol)

NCC(=O)[C@H]1CCSC1:

conformer	shape	ΔE (kcal/mol)
1	H10-N1-C2-C3 56°; N1-C2-C3-O4 4°; C2-C3-C5-C6 99°	0.00
2	H10-N1-C2-C3 59°; N1-C2-C3-O4 3°; C2-C3-C5-C6 176°	0.34
3	H10-N1-C2-C3 53°; N1-C2-C3-O4 -8°; C2-C3-C5-C6 60°	0.55
4	H10-N1-C2-C3 -50°; N1-C2-C3-O4 7°; C2-C3-C5-C6 86°	0.84
5	H10-N1-C2-C3 -62°; N1-C2-C3-O4 -9°; C2-C3-C5-C6 -84°	1.35

O=C(OC(F)(F)F)c1nnnc(F)c1C#CCl:

conformer	shape	ΔE (kcal/mol)
1	O1-C2-O3-C4 0°; C2-O3-C4-F5 180°; O1-C2-C8-N9 -179°	0.00
2	O1-C2-O3-C4 -5°; C2-O3-C4-F5 -60°; O1-C2-C8-N9 -53°	1.13
3	O1-C2-O3-C4 -162°; C2-O3-C4-F5 -90°; O1-C2-C8-N9 -123°	5.25

CO/C=C(\O)CC=O:

conformer	shape	ΔE (kcal/mol)
1	C1-O2-C3-C4 -144°; C3-C4-O5-H13 -1°; C3-C4-C6-C7 108°; C4-C6-C7-O8 -137°	0.00
2	C1-O2-C3-C4 -147°; C3-C4-O5-H13 1°; C3-C4-C6-C7 -112°; C4-C6-C7-O8 138°	0.05
3	C1-O2-C3-C4 144°; C3-C4-O5-H13 -1°; C3-C4-C6-C7 -112°; C4-C6-C7-O8 -140°	0.05
4	C1-O2-C3-C4 -153°; C3-C4-O5-H13 1°; C3-C4-C6-C7 -4°; C4-C6-C7-O8 0°	1.02
5	C1-O2-C3-C4 -10°; C3-C4-O5-H13 136°; C3-C4-C6-C7 -130°; C4-C6-C7-O8 -12°; hydrogen bond O5-H···O8 2.00 Å	2.91

C#CCC(=O)c1cccc(NS(=O)(=O)c2ncc(C(=O)OC)o2)c1:

conformer	shape	ΔE (kcal/mol)
1	C2-C3-C4-O5 -118°; C3-C4-C6-C7 -171°; C9-C10-N11-S12 132°; C10-N11-S12-O13 60°; N11-S12-C15-N16 -47°	0.00
2	C2-C3-C4-O5 115°; C3-C4-C6-C7 179°; C9-C10-N11-S12 66°; C10-N11-S12-O13 176°; N11-S12-C15-N16 28°	1.74
3	C2-C3-C4-O5 -114°; C3-C4-C6-C7 -178°; C9-C10-N11-S12 -117°; C10-N11-S12-O13 174°; N11-S12-C15-N16 36°	2.13
4	C2-C3-C4-O5 114°; C3-C4-C6-C7 -1°; C9-C10-N11-S12 70°; C10-N11-S12-O13 174°; N11-S12-C15-N16 45°	2.16
5	C2-C3-C4-O5 -115°; C3-C4-C6-C7 -179°; C9-C10-N11-S12 -66°; C10-N11-S12-O13 -174°; N11-S12-C15-N16 -37°	2.21

CC(=O)Oc1ccc(B(O)O)cc1:

conformer	shape	ΔE (kcal/mol)
1	C1-C2-O4-C5 180°; C2-O4-C5-C6 55°; C7-C8-B9-O10 175°; C8-B9-O10-H19 179°; C8-B9-O11-H20 -2°	0.00
2	C1-C2-O4-C5 178°; C2-O4-C5-C6 -64°; C7-C8-B9-O10 -5°; C8-B9-O10-H19 179°; C8-B9-O11-H20 -2°	0.12
3	C1-C2-O4-C5 -179°; C2-O4-C5-C6 55°; C7-C8-B9-O10 180°; C8-B9-O10-H19 180°; C8-B9-O11-H20 -180°	1.92